Calculated deprotonation enthalpies (gas phase, 298.15 K, from a machine-learned potential, ±1.9 kJ/mol)

**C#CC1CCNCN1**

{"ion_formed": "[C-]#CC1CCNCN1", "atom": "C", "deprotonation_enthalpy_kj_per_mol": 1563.3}
{"ion_formed": "C#CC1CCNC[N-]1", "atom": "N", "deprotonation_enthalpy_kj_per_mol": 1589.2}
{"ion_formed": "C#CC1CC[N-]CN1", "atom": "N", "deprotonation_enthalpy_kj_per_mol": 1597.0}

**CC(=NO)[Si](C)(C)C**

{"ion_formed": "CC(=N[O-])[Si](C)(C)C", "atom": "O", "deprotonation_enthalpy_kj_per_mol": 1502.1}

**NCN=CCF**

{"ion_formed": "[NH-]CN=CCF", "atom": "N", "deprotonation_enthalpy_kj_per_mol": 1621.5}

**CC(C=O)[Si](C)(C)C**

{"ion_formed": "C[C-](C=O)[Si](C)(C)C", "atom": "C", "deprotonation_enthalpy_kj_per_mol": 1489.2}

**C=CCOC=CCN**

{"ion_formed": "C=CCOC=CC[NH-]", "atom": "N", "deprotonation_enthalpy_kj_per_mol": 1646.0}

**NNc1sc(F)nc1F**

{"ion_formed": "N[N-]c1sc(F)nc1F", "atom": "N", "deprotonation_enthalpy_kj_per_mol": 1464.2}
{"ion_formed": "[NH-]Nc1sc(F)nc1F", "atom": "N", "deprotonation_enthalpy_kj_per_mol": 1531.0}